One bond to hydrogen stretched or pressed, computed positions (Å) and forces (eV/Å, ±0.009). Atoms in the order of the SMILES, hydrogens last

molecule,bond,relaxed length (Å),length (Å),"force on H, away from its neighbour (eV/Å)",energy above the relaxed shape (eV)
C=C[C@H](N/C=C/F)C(C)C,C10–H23,1.089,1.416,-4.473,0.990
O=CC/C(O)=C\Br,C3–H9,1.091,1.003,3.700,0.147
OCC/C=C/COO,O8–H18,0.973,0.895,4.743,0.166
CC(=O)ON(OC(C)=O)C(=O)O,O12–H19,0.980,1.274,-3.727,0.862
C#CC[C@H]1COC(=O)[C@H]1[Si](C)(C)C,C13–H27,1.091,0.960,6.354,0.366
C=C[C@H]1CC[C@H](C=C)C1=O,C1–H12,1.082,0.996,3.826,0.150
N#CCCOCc1ccc(C(F)(F)F)cc1,C3–H18,1.089,1.003,3.705,0.147

**C=C[C@H](N/C=C/F)C(C)C**

atom,x (Å),y (Å),z (Å),Fx (eV/Å),Fy (eV/Å),Fz (eV/Å)
C1,1.656,1.687,0.052,0.007,-0.008,0.001
C2,1.052,0.587,0.497,0.010,-0.017,0.022
C3,-0.290,0.110,0.015,0.052,0.088,-0.032
N4,-1.076,-0.386,1.135,-0.010,-0.062,-0.046
C5,-1.661,0.531,2.007,-0.028,0.037,0.031
C6,-1.392,1.834,2.086,-0.011,-0.006,0.019
F7,-2.006,2.571,3.043,0.009,-0.015,-0.021
C8,-0.164,-1.011,-1.034,-0.016,-0.302,-0.228
C9,0.654,-2.197,-0.533,0.001,-0.018,0.038
C10,0.405,-0.478,-2.341,0.004,-2.610,-2.402
H11,2.636,1.974,0.405,-0.001,-0.001,-0.003
H12,1.180,2.332,-0.676,-0.004,0.013,-0.007
H13,1.533,-0.040,1.240,-0.006,0.010,-0.013
H14,-0.803,0.957,-0.467,-0.004,0.004,0.007
H15,-1.729,-1.101,0.856,0.014,0.017,0.006
H16,-2.375,0.113,2.705,0.024,0.005,-0.019
H17,-0.691,2.399,1.498,-0.001,0.004,-0.001
H18,-1.187,-1.351,-1.229,0.015,0.003,0.002
H19,0.295,-2.561,0.428,-0.003,0.012,0.010
H20,0.607,-3.015,-1.251,-0.009,0.020,-0.012
H21,1.701,-1.917,-0.418,0.005,0.003,-0.004
H22,-0.198,0.342,-2.734,-0.011,-0.218,-0.209
H23,0.440,-1.504,-3.316,-0.093,3.259,3.063
H24,1.421,-0.113,-2.198,0.058,-0.219,-0.204

**O=CC/C(O)=C\Br**

atom,x (Å),y (Å),z (Å),Fx (eV/Å),Fy (eV/Å),Fz (eV/Å)
O1,-1.706,0.035,1.595,-0.021,-0.016,0.034
C2,-1.513,0.747,0.636,-0.020,-0.038,-0.017
C3,-0.483,0.491,-0.430,-1.566,-3.014,0.779
C4,0.526,-0.561,-0.092,0.002,-0.057,0.003
O5,0.051,-1.712,0.464,0.012,-0.021,0.006
C6,1.831,-0.489,-0.360,-0.030,0.006,0.009
Br7,2.626,0.958,-1.259,-0.023,0.005,-0.001
H8,-2.134,1.645,0.484,0.013,0.003,0.004
H9,-0.037,1.360,-0.660,1.661,3.196,-0.845
H10,-1.046,0.196,-1.325,-0.024,-0.062,0.024
H11,-0.660,-1.459,1.071,-0.004,0.001,0.001
H12,2.507,-1.287,-0.104,0.000,-0.004,0.003

**OCC/C=C/COO**

atom,x (Å),y (Å),z (Å),Fx (eV/Å),Fy (eV/Å),Fz (eV/Å)
O1,-0.531,1.801,0.586,-0.006,-0.014,-0.003
C2,-0.754,0.982,1.733,0.015,0.012,-0.008
C3,-1.109,-0.416,1.247,0.003,0.021,-0.024
C4,-0.026,-0.914,0.348,-0.022,0.012,0.008
C5,-0.148,-1.022,-0.974,0.009,-0.013,-0.012
C6,1.035,-1.151,-1.873,-0.017,-0.011,0.026
O7,1.331,0.127,-2.442,0.009,0.033,0.004
O8,1.784,0.977,-1.364,4.075,-1.154,-2.176
H9,-0.416,2.707,0.877,-0.003,-0.002,0.015
H10,-1.568,1.386,2.337,-0.003,-0.003,0.009
H11,0.150,0.943,2.347,-0.008,-0.001,0.002
H12,-1.238,-1.056,2.121,-0.002,-0.011,0.012
H13,-2.057,-0.378,0.708,0.010,-0.006,0.005
H14,0.952,-1.063,0.795,0.013,-0.001,0.006
H15,-1.105,-0.830,-1.446,0.001,0.006,0.001
H16,0.841,-1.775,-2.746,0.003,0.006,-0.005
H17,1.909,-1.524,-1.338,0.004,-0.001,-0.004
H18,1.017,1.187,-0.953,-4.079,1.128,2.141

**CC(=O)ON(OC(C)=O)C(=O)O**

atom,x (Å),y (Å),z (Å),Fx (eV/Å),Fy (eV/Å),Fz (eV/Å)
C1,-1.121,1.270,2.368,-0.154,0.034,-0.073
C2,-0.961,1.408,0.893,1.212,-0.694,0.376
O3,-1.717,1.955,0.133,-0.245,0.691,-0.815
O4,0.215,0.848,0.487,-0.507,0.280,0.266
N5,0.165,0.447,-0.899,-0.019,-0.248,-0.117
O6,0.907,-0.726,-0.929,-0.069,-0.073,0.117
C7,0.147,-1.805,-0.519,0.060,0.042,-0.041
C8,0.964,-3.048,-0.663,-0.017,-0.011,-0.005
O9,-0.962,-1.702,-0.090,-0.015,0.005,0.025
C10,0.874,1.440,-1.706,-0.655,1.183,0.009
O11,1.823,1.192,-2.375,0.297,-0.301,-0.109
O12,0.246,2.601,-1.645,-3.310,-0.766,2.019
H13,-1.468,0.258,2.571,0.000,0.000,-0.012
H14,-0.166,1.408,2.869,0.013,0.003,-0.058
H15,-1.851,1.989,2.722,-0.015,0.003,0.022
H16,1.480,-3.054,-1.618,-0.001,0.000,-0.003
H17,1.714,-3.068,0.125,0.008,0.001,0.004
H18,0.313,-3.909,-0.567,0.001,-0.007,0.004
H19,-0.851,2.462,-1.013,3.418,-0.142,-1.609

**C#CC[C@H]1COC(=O)[C@H]1[Si](C)(C)C**

atom,x (Å),y (Å),z (Å),Fx (eV/Å),Fy (eV/Å),Fz (eV/Å)
C1,-4.439,0.464,-0.382,-0.037,0.000,-0.002
C2,-3.235,0.486,-0.417,0.038,-0.002,0.005
C3,-1.774,0.463,-0.435,0.002,0.023,-0.002
C4,-1.220,-0.881,0.054,0.006,-0.025,-0.026
C5,-1.588,-2.000,-0.919,-0.003,0.024,0.012
O6,-0.559,-1.979,-1.922,-0.007,-0.014,-0.023
C7,0.575,-1.441,-1.406,0.017,0.003,-0.008
O8,1.593,-1.385,-2.037,-0.023,0.002,0.016
C9,0.312,-0.955,0.004,0.011,0.018,0.015
Si10,1.427,0.499,0.512,-0.023,-0.105,-0.034
C11,1.429,1.839,-0.785,0.029,0.000,0.006
C12,0.812,1.145,2.156,0.010,-0.015,0.006
C13,3.148,-0.185,0.715,-3.815,-4.375,-1.737
H14,-5.501,0.462,-0.358,0.005,0.001,-0.001
H15,-1.399,1.272,0.192,-0.011,-0.012,-0.011
H16,-1.421,0.658,-1.451,0.001,-0.004,0.009
H17,-1.609,-1.084,1.050,-0.007,-0.006,0.018
H18,-1.581,-2.976,-0.433,0.004,-0.005,0.009
H19,-2.540,-1.847,-1.419,0.000,0.001,-0.005
H20,0.632,-1.782,0.653,-0.005,0.012,-0.007
H21,2.153,2.611,-0.515,-0.009,-0.009,-0.008
H22,0.460,2.323,-0.901,-0.009,0.011,-0.002
H23,1.726,1.425,-1.749,-0.009,0.007,0.011
H24,0.788,0.349,2.902,-0.001,0.007,-0.011
H25,1.484,1.921,2.527,-0.006,0.011,0.006
H26,-0.188,1.576,2.096,-0.004,0.006,0.005
H27,3.757,0.504,0.990,4.021,4.573,1.814
H28,3.501,-0.602,-0.227,-0.095,-0.068,-0.003
H29,3.176,-0.973,1.469,-0.081,-0.060,-0.047

**C=C[C@H]1CC[C@H](C=C)C1=O**

atom,x (Å),y (Å),z (Å),Fx (eV/Å),Fy (eV/Å),Fz (eV/Å)
C1,1.277,-2.233,-2.375,3.431,1.270,0.135
C2,1.575,-1.079,-1.780,0.114,0.009,-0.010
C3,0.586,-0.187,-1.104,0.012,0.017,0.026
C4,-0.828,-0.710,-0.866,-0.010,-0.038,-0.025
C5,-1.356,0.173,0.269,-0.022,0.002,0.039
C6,-0.166,0.291,1.218,0.007,-0.025,-0.035
C7,-0.125,1.436,2.176,-0.027,0.034,0.029
C8,-1.138,2.268,2.414,0.018,-0.035,-0.021
C9,1.048,0.258,0.286,-0.029,-0.005,-0.024
O10,2.178,0.537,0.595,0.017,0.004,0.006
H11,2.047,-2.830,-2.841,0.058,0.036,0.015
H12,0.345,-2.582,-2.414,-3.585,-1.329,-0.146
H13,2.601,-0.732,-1.756,-0.018,0.017,0.014
H14,0.519,0.752,-1.670,0.000,0.011,-0.005
H15,-0.782,-1.750,-0.535,0.000,0.008,-0.004
H16,-1.451,-0.670,-1.758,0.008,0.001,0.009
H17,-1.614,1.160,-0.119,0.002,0.005,-0.004
H18,-2.242,-0.239,0.750,0.020,0.006,-0.014
H19,-0.080,-0.645,1.787,-0.004,-0.004,0.008
H20,0.818,1.570,2.693,0.004,0.003,-0.005
H21,-1.034,3.077,3.121,0.001,0.013,0.004
H22,-2.093,2.164,1.917,0.002,0.001,0.007

**N#CCCOCc1ccc(C(F)(F)F)cc1**

atom,x (Å),y (Å),z (Å),Fx (eV/Å),Fy (eV/Å),Fz (eV/Å)
N1,-3.406,-1.360,-0.964,0.002,0.050,-0.008
C2,-3.361,-0.208,-1.052,-0.003,-0.106,0.077
C3,-3.261,1.247,-1.162,0.358,-0.882,3.345
C4,-1.929,1.743,-0.628,-0.013,-0.025,0.077
O5,-1.899,1.460,0.752,0.030,0.005,-0.021
C6,-0.608,1.603,1.312,-0.018,0.003,0.019
C7,0.351,0.528,0.862,0.033,0.028,-0.002
C8,-0.097,-0.778,0.673,-0.023,0.006,0.010
C9,0.787,-1.772,0.279,0.029,-0.045,-0.014
C10,2.129,-1.464,0.078,-0.027,0.020,0.004
C11,3.103,-2.536,-0.305,0.007,-0.028,-0.025
F12,3.761,-3.011,0.763,0.000,0.003,0.009
F13,4.033,-2.083,-1.156,-0.008,0.000,0.008
F14,2.504,-3.579,-0.887,0.006,0.018,0.006
C15,2.587,-0.165,0.264,-0.018,-0.013,0.013
C16,1.694,0.827,0.648,-0.010,-0.012,-0.002
H17,-4.075,1.699,-0.598,0.011,-0.018,0.070
H18,-3.365,1.506,-2.125,-0.379,0.970,-3.556
H19,-1.106,1.243,-1.148,-0.013,0.006,0.006
H20,-1.845,2.822,-0.798,0.005,-0.005,-0.005
H21,-0.755,1.546,2.390,0.009,0.002,-0.003
H22,-0.195,2.591,1.079,-0.002,-0.002,-0.001
H23,-1.143,-1.011,0.814,-0.002,-0.002,-0.005
H24,0.434,-2.781,0.121,0.004,0.016,0.001
H25,3.627,0.071,0.094,0.021,0.009,-0.008
H26,2.046,1.843,0.777,-0.002,0.001,0.002